Heats of reaction (calculated, gas phase, 298.15 K, from a machine-learned potential, ±0.6 kcal/mol):

reaction                                                                          type                                              reaction enthalpy (kcal/mol)  ΔG (kcal/mol)  log10 K
C=CC1(NO)CC1Br + Cl (hydrogen chloride) → C=CC1(NO)CC1Cl + Br (hydrogen bromide)  exchange of bromine for chlorine                  3.5                           3.3            -2.4
C=CC1(NO)CC1Br + [H][H] (hydrogen) → C=CC(CCBr)NO                                 opening of the three-membered ring with hydrogen  -36.4                         -28.8          21.1
C=CC1(NO)CC1Br + C (methane) → C=C (ethylene) + CC1(NO)CC1Br                      exchange of groups with methane                   4.5                           3.5            -2.6
C=CC1(NO)CC1Br + O (water) → CC(O)C1(NO)CC1Br                                     addition of water to the C=C bond                 -13.8                         -2.2           1.6
C=CC1(NO)CC1Br + BrBr (bromine) → ONC1(C(Br)CBr)CC1Br                             addition of bromine to the C=C bond               -29.8                         -17.8          13.0
C=CC1(NO)CC1Br + Br (hydrogen bromide) → CC(Br)C1(NO)CC1Br                        addition of hydrogen bromide to the C=C bond      -19.6                         -8.6           6.3
C=CC1(NO)CC1Br + N (ammonia) → C=CC1(NO)CC1N + Br (hydrogen bromide)              exchange of bromine for amino                     1.6                           1.9            -1.4
C=CC1(NO)CC1Br + Cl (hydrogen chloride) → CC(Cl)C1(NO)CC1Br                       addition of hydrogen chloride to the C=C bond     -17.6                         -6.5           4.8